# Electron affinities of radicals, computed (gas phase, 298.15 K, ±0.5 kcal/mol)

| radical | anion | electron affinity (kcal/mol) |
| --- | --- | --- |
| [O]C(=CC=O)CC(=O)O | O=CC=C([O-])CC(=O)O | 86.2 |
| O=CC=C(O)[CH]C(=O)O | O=CC=C(O)[CH-]C(=O)O | 69.7 |